Molecules in contact, computed (isolated molecules, best geometry found, against the relaxed molecules far apart, ±0.1 kcal/mol)

pair                                     binding energy (kcal/mol)  closest contact
C[C@@H](CF)N=O with acetaldehyde (CC=O)  3.7                        H···O 2.51 Å

19
C[C@@H](CF)N=O and CC=O, binding energy 3.7 kcal/mol
C 1.5653 2.4175 -0.2585
C 1.4105 0.9209 -0.1257
C 0.9509 0.2319 -1.3898
F 1.8241 0.5300 -2.4285
N 2.6463 0.2003 0.3150
O 3.5818 0.9196 0.5586
H 1.8939 2.8594 0.6784
H 2.2960 2.6623 -1.0252
H 0.6075 2.8550 -0.5355
H 0.6787 0.6485 0.6404
H -0.0410 0.5777 -1.6710
H 0.9420 -0.8478 -1.2590
C -3.2113 -2.1040 1.1793
C -1.8574 -1.8371 0.6047
O -1.4089 -0.7325 0.4041
H -3.1073 -2.7024 2.0850
H -3.7913 -2.6972 0.4713
H -3.7248 -1.1733 1.3991
H -1.2550 -2.7287 0.3574